**Conformers of C1C[C@@H]2C[C@@H]3CCOCC[C@@H]3S[C@@H]2CN1, calculated (isolated molecules, atoms numbered as in the SMILES, hydrogens last, ±0.004 eV)**

conformer: shape | ΔE (eV)
1: differs in other angles | 0.000
2: differs in other angles | 0.054
3: differs in other angles | 0.128
4: differs in other angles | 0.178
5: differs in other angles | 0.219